# Conformers (calculated, gas phase, atoms numbered as in the SMILES, hydrogens last, ±0.1 kcal/mol)

## Nc1cccc(C(=O)OCC=O)c1

| conformer | shape | energy above the lowest (kcal/mol) |
| --- | --- | --- |
| 1 | H14-N1-C2-C3 27°; C5-C6-C7-O8 -180°; C6-C7-O9-C10 178°; C7-O9-C10-C11 69°; O9-C10-C11-O12 -177° | 0.00 |
| 2 | H14-N1-C2-C3 28°; C5-C6-C7-O8 -176°; C6-C7-O9-C10 -176°; C7-O9-C10-C11 76°; O9-C10-C11-O12 1° | 0.26 |
| 3 | H14-N1-C2-C3 -157°; C5-C6-C7-O8 6°; C6-C7-O9-C10 -176°; C7-O9-C10-C11 76°; O9-C10-C11-O12 1° | 0.46 |
| 4 | H14-N1-C2-C3 157°; C5-C6-C7-O8 2°; C6-C7-O9-C10 -180°; C7-O9-C10-C11 -169°; O9-C10-C11-O12 -163° | 1.27 |
| 5 | H14-N1-C2-C3 -158°; C5-C6-C7-O8 179°; C6-C7-O9-C10 -180°; C7-O9-C10-C11 -179°; O9-C10-C11-O12 1° | 1.40 |

## O=C=C(Cc1cccs1)B(O)O

| conformer | shape | energy above the lowest (kcal/mol) |
| --- | --- | --- |
| 1 | C2-C3-C4-C5 129°; C3-C4-C5-C6 122°; C2-C3-B10-O11 -173°; C3-B10-O11-H18 8°; C3-B10-O12-H19 -178° | 0.00 |
| 2 | C2-C3-C4-C5 96°; C3-C4-C5-C6 96°; C2-C3-B10-O11 177°; C3-B10-O11-H18 180°; C3-B10-O12-H19 -3° | 2.31 |
| 3 | C2-C3-C4-C5 13°; C3-C4-C5-C6 -104°; C2-C3-B10-O11 -180°; C3-B10-O11-H18 179°; C3-B10-O12-H19 -180° | 3.98 |
| 4 | C2-C3-C4-C5 98°; C3-C4-C5-C6 95°; C2-C3-B10-O11 178°; C3-B10-O11-H18 -180°; C3-B10-O12-H19 179° | 4.10 |

## CO[C@@H]1C[C@@H](C)CN[C@@H]1NO

| conformer | shape | energy above the lowest (kcal/mol) |
| --- | --- | --- |
| 1 | C1-O2-C3-C4 -70°; N8-C9-N10-O11 -48°; C9-N10-O11-H27 -76°; O2 on C3 axial; C6 on C5 equatorial; N10 on C9 equatorial; hydrogen bond O11-H···O2 2.05 Å | 0.00 |
| 2 | C1-O2-C3-C4 -84°; N8-C9-N10-O11 -179°; C9-N10-O11-H27 -124°; O2 on C3 axial; C6 on C5 equatorial; N10 on C9 equatorial | 0.73 |
| 3 | C1-O2-C3-C4 -166°; N8-C9-N10-O11 80°; C9-N10-O11-H27 -95°; O2 on C3 equatorial; C6 on C5 axial; N10 on C9 axial | 1.13 |
| 4 | C1-O2-C3-C4 -68°; N8-C9-N10-O11 83°; C9-N10-O11-H27 -101°; O2 on C3 axial; C6 on C5 equatorial; N10 on C9 equatorial | 1.17 |
| 5 | C1-O2-C3-C4 -168°; N8-C9-N10-O11 -72°; C9-N10-O11-H27 -106°; O2 on C3 equatorial; C6 on C5 axial; N10 on C9 axial | 3.77 |

## CO[C@@H]1C[C@H](C)CN[C@@H]1NO

| conformer | shape | energy above the lowest (kcal/mol) |
| --- | --- | --- |
| 1 | C1-O2-C3-C4 -175°; N8-C9-N10-O11 47°; C9-N10-O11-H27 127°; O2 on C3 equatorial; C6 on C5 equatorial; N10 on C9 axial | 0.00 |
| 2 | C1-O2-C3-C4 -160°; N8-C9-N10-O11 157°; C9-N10-O11-H27 92°; O2 on C3 equatorial; C6 on C5 equatorial; N10 on C9 axial | 0.60 |
| 3 | C1-O2-C3-C4 -73°; N8-C9-N10-O11 53°; C9-N10-O11-H27 -38°; O2 on C3 axial; C6 on C5 axial; N10 on C9 equatorial; hydrogen bond O11-H···N8 2.12 Å | 0.66 |
| 4 | C1-O2-C3-C4 -69°; N8-C9-N10-O11 -71°; C9-N10-O11-H27 129°; O2 on C3 equatorial; C6 on C5 equatorial; N10 on C9 axial | 1.56 |
| 5 | C1-O2-C3-C4 -152°; N8-C9-N10-O11 165°; C9-N10-O11-H27 56°; O2 on C3 equatorial; C6 on C5 equatorial; N10 on C9 axial; hydrogen bond O11-H···O2 1.96 Å | 1.73 |

## CO[C@@H]1C[C@H](C)CN[C@H]1NO

| conformer | shape | energy above the lowest (kcal/mol) |
| --- | --- | --- |
| 1 | C1-O2-C3-C4 -75°; N8-C9-N10-O11 -78°; C9-N10-O11-H27 95°; O2 on C3 equatorial; C6 on C5 equatorial; N10 on C9 equatorial | 0.00 |
| 2 | C1-O2-C3-C4 -151°; N8-C9-N10-O11 57°; C9-N10-O11-H27 125°; O2 on C3 equatorial; C6 on C5 equatorial; N10 on C9 equatorial | 0.58 |
| 3 | C1-O2-C3-C4 -80°; N8-C9-N10-O11 67°; C9-N10-O11-H27 -125°; O2 on C3 equatorial; C6 on C5 equatorial; N10 on C9 equatorial | 0.67 |
| 4 | C1-O2-C3-C4 -85°; N8-C9-N10-O11 -61°; C9-N10-O11-H27 -122°; O2 on C3 equatorial; C6 on C5 equatorial; N10 on C9 equatorial | 0.94 |
| 5 | C1-O2-C3-C4 -74°; N8-C9-N10-O11 -166°; C9-N10-O11-H27 -48°; O2 on C3 equatorial; C6 on C5 equatorial; N10 on C9 equatorial; hydrogen bond O11-H···O2 1.94 Å | 1.44 |

## O=C(O)N(Cl)CO

| conformer | shape | energy above the lowest (kcal/mol) |
| --- | --- | --- |
| 1 | O1-C2-O3-H8 0°; O1-C2-N4-Cl5 166°; C2-N4-C6-O7 80°; N4-C6-O7-H11 72° | 0.00 |
| 2 | O1-C2-O3-H8 0°; O1-C2-N4-Cl5 -13°; C2-N4-C6-O7 71°; N4-C6-O7-H11 71° | 0.19 |
| 3 | O1-C2-O3-H8 0°; O1-C2-N4-Cl5 168°; C2-N4-C6-O7 82°; N4-C6-O7-H11 175° | 2.52 |